Distorted molecules: calculated positions (Å) and forces (kJ/mol/Å, ±0.9); atoms in the order of the SMILES, hydrogens last

O=C[C@H]1O[C@@H]1Br

Energy above the relaxed shape: 251.0 kJ/mol

9
positions, forces
O -0.655 -1.471 -1.888 -13.2 -3.1 -25.8
C 0.008 -0.707 -1.240 13.4 -20.4 101.0
C -0.331 -0.394 0.219 653.7 469.9 -263.9
O 1.135 -0.192 1.003 -362.4 256.1 -200.9
C 0.133 1.030 0.671 -424.2 -1434.7 809.8
Br -0.883 1.558 2.138 -7.6 71.8 65.5
H 0.954 -0.253 -1.628 -51.1 2.9 22.2
H -0.749 -1.090 0.783 -269.2 -218.0 230.1
H 0.460 1.675 0.167 460.7 875.7 -737.9

O=C(O)C[C@H]1CC[C@H](Oc2ccccc2)C1=O

Energy above the relaxed shape: 523.7 kJ/mol

31
positions, forces
O -1.685 0.856 -2.014 124.4 182.9 134.2
C -2.164 -0.025 -2.612 -262.5 -80.4 -269.3
O -3.282 0.197 -3.472 187.7 -211.0 100.8
C -1.809 -1.462 -2.586 407.0 135.8 -331.6
C -0.492 -1.711 -1.926 201.1 294.7 9.0
C 0.866 -1.024 -2.508 -281.0 -36.0 -52.3
C 1.775 -0.848 -1.412 35.4 -54.3 414.5
C 0.821 -0.363 -0.260 59.8 104.7 -305.2
O 1.462 -0.434 0.910 160.5 -50.6 400.5
C 1.151 0.392 1.995 -559.5 44.7 -242.2
C 1.801 0.364 3.216 385.1 -446.6 -617.5
C 1.476 1.200 4.121 -94.4 536.6 1040.7
C 0.349 2.026 4.267 -97.8 -116.7 -562.7
C -0.440 1.986 2.969 -257.0 198.0 286.0
C -0.280 1.165 1.853 1034.8 -26.3 1039.6
C -0.407 -1.184 -0.560 -267.1 186.9 493.1
O -1.264 -1.273 0.354 127.1 -60.3 -229.8
H -3.439 1.110 -3.375 -47.6 178.4 8.3
H -2.588 -1.883 -2.172 -367.1 -262.9 234.8
H -1.710 -1.868 -3.612 -47.6 44.6 31.6
H -0.287 -2.675 -1.656 31.0 -309.9 -40.7
H 0.604 -0.091 -2.924 -47.8 113.4 -47.4
H 1.373 -1.535 -3.235 56.0 -166.6 -214.2
H 2.502 -0.042 -1.456 57.2 -61.3 -59.3
H 2.156 -1.887 -1.057 0.6 183.5 -52.9
H 0.605 0.722 -0.429 -36.5 -72.2 -45.8
H 2.804 -0.214 3.245 -186.7 83.5 10.4
H 2.078 1.261 5.162 -70.7 -55.9 -248.5
H -0.028 2.749 4.995 85.1 -63.7 5.0
H -1.409 2.707 3.148 204.4 -184.5 -118.9
H -0.798 1.152 1.102 -533.9 -28.4 -770.1

NCN(C=O)Cc1ccc([N+](=O)[O-])cc1

Energy above the relaxed shape: 230.7 kJ/mol

26
positions, forces
N -3.264 0.855 -1.129 14.4 8.5 2.2
C -1.886 0.847 -1.584 -33.2 -13.5 -34.0
N -1.058 1.628 -0.696 135.6 161.8 1.3
C -0.366 2.705 -1.138 370.4 262.5 404.1
O 0.662 3.541 -0.274 -544.8 -454.0 -442.0
C -0.887 1.169 0.676 4.8 -4.6 33.9
C 0.140 0.071 0.773 0.6 -1.8 -7.9
C 1.496 0.373 0.624 4.2 5.3 -0.2
C 2.451 -0.630 0.687 -2.3 -3.1 1.2
C 2.029 -1.935 0.897 -0.7 0.7 -0.2
N 3.035 -3.003 0.967 3.1 -2.8 1.6
O 4.209 -2.683 0.855 -2.5 -0.2 -0.7
O 2.637 -4.147 1.135 -0.8 1.9 -0.8
C 0.693 -2.268 1.048 0.1 -0.8 1.2
C -0.250 -1.249 0.985 -5.0 -3.4 0.0
H -3.795 0.122 -1.577 2.6 -2.2 0.7
H -3.710 1.738 -1.340 -1.0 0.0 0.3
H -1.542 -0.189 -1.584 7.2 5.3 5.5
H -1.736 1.248 -2.589 0.7 -0.3 0.7
H -0.597 2.953 -2.185 47.2 29.2 47.6
H -0.576 2.031 1.262 3.1 5.1 -7.9
H -1.856 0.824 1.029 -2.0 -1.7 -4.3
H 1.793 1.399 0.460 -3.0 7.2 -1.8
H 3.503 -0.420 0.583 0.1 0.7 -0.4
H 0.414 -3.297 1.212 -0.5 0.5 0.1
H -1.300 -1.485 1.107 2.0 -0.2 0.2

COC(=O)/C=C/[C@H](N)C=O

Energy above the relaxed shape: 25.3 kJ/mol

19
positions, forces
C 2.448 -1.501 -2.701 -82.8 42.0 -132.6
O 1.224 -1.298 -2.001 4.7 2.8 40.2
C 1.344 -0.495 -0.923 -260.8 -94.1 25.9
O 2.328 0.048 -0.558 167.1 67.1 14.7
C 0.011 -0.418 -0.193 218.2 6.3 -133.3
C -0.074 0.328 0.870 -20.9 91.5 212.2
C -1.326 0.520 1.699 15.0 8.8 -38.6
N -2.476 -0.077 1.066 -2.9 -89.3 172.0
C -1.454 2.001 2.001 -165.2 139.0 -80.9
O -2.470 2.645 1.720 174.6 -101.3 61.9
H 2.792 -0.537 -3.051 36.4 6.5 -0.6
H 2.214 -2.124 -3.571 -4.2 11.5 32.3
H 3.168 -1.979 -2.097 77.5 -38.8 72.6
H -0.780 -0.961 -0.580 -136.7 -86.6 -62.2
H 0.809 0.825 1.272 -1.8 -2.5 -32.1
H -1.158 0.076 2.685 2.6 -29.3 -2.3
H -2.711 0.403 0.247 -22.6 89.9 -142.9
H -3.297 0.010 1.661 28.1 -4.0 -4.8
H -0.569 2.509 2.444 -26.2 -19.7 -1.6

C=C(/C=C/O)c1ccccc1

Energy above the relaxed shape: 128.0 kJ/mol

21
positions, forces
C 2.279 -0.494 -1.229 -111.7 -73.5 -216.2
C 0.972 -0.363 -1.047 -234.5 31.5 76.6
C -0.092 -0.563 -2.051 101.1 -9.0 -111.3
C -1.429 -0.431 -1.920 439.6 70.9 366.3
O -2.233 -0.593 -2.865 -617.0 64.1 95.9
C 0.400 0.032 0.266 -76.5 -105.3 334.7
C 0.019 -0.969 1.310 63.2 552.4 -132.4
C -0.405 -0.504 2.580 82.3 -56.3 -275.3
C -0.499 0.852 2.837 -104.1 -15.0 120.5
C -0.233 1.786 1.837 -48.6 131.6 231.6
C 0.217 1.381 0.628 134.0 -39.6 -265.3
H 2.963 -0.458 -0.457 122.8 30.4 123.9
H 2.545 -0.810 -2.230 58.1 6.1 10.7
H 0.231 -0.800 -3.084 7.4 0.0 54.8
H -1.837 -0.136 -0.966 -40.4 -7.1 -1.1
H -1.891 -0.802 -3.651 230.1 -119.1 -429.2
H 0.194 -1.919 1.011 13.8 -298.5 -22.9
H -0.643 -1.301 3.213 -41.2 -48.9 149.8
H -0.893 1.119 3.848 51.5 16.3 -102.5
H -0.334 2.870 2.109 14.2 -111.5 -52.2
H 0.569 2.111 -0.121 -44.3 -19.6 43.5

C[Si](C)(C)C#CCC=O

Energy above the relaxed shape: 268.4 kJ/mol

21
positions, forces
C 0.944 -2.201 -0.362 1.8 2.8 -0.6
Si -0.072 -1.067 0.709 2.0 -12.1 4.0
C 0.761 -0.788 2.351 0.3 2.5 -1.7
C -1.786 -1.754 0.951 -2.1 3.6 -0.6
C -0.213 0.553 -0.144 -7.6 23.2 -5.6
C -0.309 1.636 -0.687 55.6 4.6 -41.0
C -0.375 2.919 -1.377 -194.3 169.5 297.0
C 0.633 3.286 -2.288 -559.5 -1573.2 -168.0
O 1.317 4.006 -2.682 850.7 1233.8 -321.0
H 1.940 -1.789 -0.530 -1.0 -0.3 -0.5
H 0.473 -2.345 -1.335 0.2 0.0 -0.3
H 1.058 -3.179 0.108 -1.2 1.0 0.8
H 0.857 -1.726 2.900 -0.1 -0.3 -0.5
H 0.189 -0.094 2.966 0.0 0.0 0.7
H 1.760 -0.372 2.215 -0.9 -0.5 0.4
H -2.288 -1.900 -0.005 0.3 -0.4 -0.2
H -1.748 -2.716 1.464 1.0 -1.0 0.0
H -2.397 -1.078 1.550 -0.6 0.2 0.5
H -0.240 3.756 -0.694 -93.4 8.8 112.8
H -1.353 3.030 -1.854 19.3 9.0 -13.4
H 0.807 2.100 -3.075 -70.3 129.0 137.3

O[C@H](CCCl)[C@@H]1CO1

Energy above the relaxed shape: 322.8 kJ/mol

17
positions, forces
O 1.159 -0.399 1.085 70.6 -168.7 -199.7
C -0.110 -0.445 0.444 -186.1 308.6 496.8
C -0.094 -0.465 -0.961 242.2 35.8 -646.3
C 0.482 -1.799 -1.483 442.8 165.1 557.1
Cl 0.684 -2.012 -3.051 19.9 -14.0 -593.1
C -0.728 0.907 0.878 -596.9 -158.2 -406.0
C -0.037 2.153 1.099 -467.0 295.2 -204.6
O -0.668 1.356 2.102 301.2 93.5 490.8
H 1.124 -0.070 1.969 -69.6 28.3 75.5
H -0.868 -1.140 0.862 92.4 -47.5 -1.2
H -1.024 -0.433 -1.604 28.1 65.5 162.1
H 0.631 0.424 -1.416 -173.8 -204.5 116.4
H 1.636 -1.886 -1.054 -292.2 6.2 -34.3
H -0.052 -2.614 -1.141 -113.5 -140.3 125.2
H -1.927 1.006 0.679 263.1 -54.6 -98.0
H 0.933 2.169 0.748 231.5 3.8 75.5
H -0.735 3.105 0.807 207.2 -214.1 83.7

C#Cc1cc(-c2ccc(C)cc2)[nH]n1

Energy above the relaxed shape: 42.1 kJ/mol

24
positions, forces
C -1.287 2.876 5.162 0.1 -2.1 -4.3
C -1.318 2.370 4.068 -5.7 4.4 5.3
C -1.309 1.758 2.782 28.3 -7.9 1.9
C -0.231 1.093 2.158 -134.4 21.9 -53.1
C -0.824 0.727 0.929 783.7 -298.1 -21.5
C -0.104 -0.038 -0.174 -118.6 72.5 45.3
C -0.482 0.197 -1.496 11.3 -9.9 -2.0
C 0.106 -0.513 -2.535 3.7 0.8 -5.9
C 1.092 -1.466 -2.288 -3.7 1.3 -1.0
C 1.749 -2.210 -3.416 1.1 2.4 0.2
C 1.470 -1.693 -0.965 1.8 3.2 -2.9
C 0.882 -0.994 0.080 -17.2 19.4 28.7
N -2.006 1.125 0.896 -473.2 152.7 -10.6
N -2.397 1.767 2.006 -63.6 44.0 42.9
H -1.272 3.324 6.123 0.3 1.1 2.3
H 0.764 0.958 2.541 -0.3 -9.7 -21.6
H -1.221 0.955 -1.721 -3.3 0.4 -1.5
H -0.201 -0.316 -3.554 0.4 -0.5 -1.0
H 2.062 -3.202 -3.100 0.3 -1.4 0.0
H 2.637 -1.678 -3.763 -1.2 -0.8 0.3
H 1.074 -2.315 -4.263 -0.2 -0.1 -0.5
H 2.227 -2.435 -0.748 -1.4 1.3 0.5
H 1.172 -1.201 1.101 -0.2 -1.3 -0.2
H -2.684 0.946 0.178 -8.0 6.3 -1.2